Bond strengths, calculated (gas phase, 298.15 K, ±2 kJ/mol)

**COc1cc(O)[nH]n1**

bond: radicals formed, bond dissociation enthalpy (kJ/mol)
- C-O: [CH3] (methyl radical) + [O]c1cc(O)[nH]n1, 266.8
- O-H: COc1cc([O])[nH]n1 + [H] (hydrogen atom), 320.1
- N-H: COC1=N[N]C(O)=C1 + [H] (hydrogen atom), 376.1
- C-H: [CH2]Oc1cc(O)[nH]n1 + [H] (hydrogen atom), 412.6
- C-O: C[O] (methoxy radical) + Oc1c[c]n[nH]1, 451.0
- C-O: COc1c[c][nH]n1 + [OH] (hydroxyl radical), 485.7
- C-H: COc1[c]c(O)[nH]n1 + [H] (hydrogen atom), 511.1

**CC(=O)c1cccc(C=CCO)c1**

- C-O: [CH2]C=Cc1cccc(C(C)=O)c1 + [OH] (hydroxyl radical), 314.0
- C-H: CC(=O)c1cccc(C=C[CH]O)c1 + [H] (hydrogen atom), 318.2
- C-C: [CH3] (methyl radical) + O=[C]c1cccc(C=CCO)c1, 356.1
- C-H: [CH2]C(=O)c1cccc(C=CCO)c1 + [H] (hydrogen atom), 404.4
- C-C: C[C]=O (acetyl radical) + OCC=Cc1c[c]ccc1, 409.2
- C-C: [CH]=Cc1cccc(C(C)=O)c1 + [CH2]O, 413.8
- C-H: CC(=O)c1cccc([C]=CCO)c1 + [H] (hydrogen atom), 438.3
- O-H: CC(=O)c1cccc(C=CC[O])c1 + [H] (hydrogen atom), 443.1
- C-H: CC(=O)c1cccc(C=[C]CO)c1 + [H] (hydrogen atom), 457.6
- C-H: CC(=O)c1[c]c(C=CCO)ccc1 + [H] (hydrogen atom), 466.1
- C-H: CC(=O)c1[c]ccc(C=CCO)c1 + [H] (hydrogen atom), 469.6
- C-H: CC(=O)c1cc[c]c(C=CCO)c1 + [H] (hydrogen atom), 470.1
- C-H: CC(=O)c1c[c]cc(C=CCO)c1 + [H] (hydrogen atom), 472.2
- C-C: CC(=O)c1c[c]ccc1 + [CH]=CCO, 489.0

**CC(Br)C#Cc1nc(C#N)n(CN)n1**

- C-Br: C[CH]C#Cc1nc(C#N)n(CN)n1 + [Br] (bromine atom), 229.1
- C-C: [CH3] (methyl radical) + N#Cc1nc(C#C[CH]Br)nn1CN, 324.5
- C-N: [CH2]n1nc(C#CC(C)Br)nc1C#N + [NH2] (amino radical), 353.0
- C-H: C[C](Br)C#Cc1nc(C#N)n(CN)n1 + [H] (hydrogen atom), 354.7
- C-N: CC(Br)C#CC1=N[N]C(C#N)=N1 + [CH2]N, 368.9
- C-H: CC(Br)C#Cc1nc(C#N)n([CH]N)n1 + [H] (hydrogen atom), 369.4
- C-H: [CH2]C(Br)C#Cc1nc(C#N)n(CN)n1 + [H] (hydrogen atom), 419.8
- N-H: CC(Br)C#Cc1nc(C#N)n(C[NH])n1 + [H] (hydrogen atom), 436.8
- C-C: C[CH]Br + [C]#Cc1nc(C#N)n(CN)n1, 512.8
- C-C: CC(Br)C#Cc1n[c]n(CN)n1 + [C]#N, 561.2
- C-C: [C]#CC(C)Br + N#Cc1n[c]nn1CN, 605.4